**Conformers, calculated (gas phase, atoms numbered as in the SMILES, hydrogens last, machine-learned potential, ±0.004 eV)**

C=C(C)CC(=N)c1ccc(OC)cc1:

conformer  shape                                                                       relative energy (eV)
1          C1-C2-C4-C5 102°; C2-C4-C5-N6 -17°; C4-C5-C7-C8 -176°; C9-C10-O11-C12 180°  0.000
2          C1-C2-C4-C5 -128°; C2-C4-C5-N6 -120°; C4-C5-C7-C8 29°; C9-C10-O11-C12 1°    0.047
3          C1-C2-C4-C5 127°; C2-C4-C5-N6 121°; C4-C5-C7-C8 147°; C9-C10-O11-C12 0°     0.051
4          C1-C2-C4-C5 129°; C2-C4-C5-N6 94°; C4-C5-C7-C8 28°; C9-C10-O11-C12 179°     0.070

C=CC(=N)CC(F)F:

conformer  shape                                                   relative energy (eV)
1          C1-C2-C3-N4 -174°; C2-C3-C5-C6 -96°; C3-C5-C6-F7 -177°  0.000
2          C1-C2-C3-N4 -179°; C2-C3-C5-C6 80°; C3-C5-C6-F7 -176°   0.030
3          C1-C2-C3-N4 33°; C2-C3-C5-C6 -94°; C3-C5-C6-F7 -180°    0.061
4          C1-C2-C3-N4 176°; C2-C3-C5-C6 92°; C3-C5-C6-F7 57°      0.083
5          C1-C2-C3-N4 30°; C2-C3-C5-C6 104°; C3-C5-C6-F7 -65°     0.087